Electron affinities of radicals (calculated, gas phase, 298.15 K, machine-learned potential, ±3 kJ/mol)

radical                         anion                            electron affinity (kJ/mol)
CN(C)CNC(=O)[C](N)Cc1ccccc1     CN(C)CNC(=O)[C-](N)Cc1ccccc1     121
O=C(OC[N+](=O)[O-])[C](O)C1CC1  O=C(OC[N+](=O)[O-])[C-](O)C1CC1  166
CN(C)CNC(=O)C([NH])Cc1ccccc1    CN(C)CNC(=O)C([NH-])Cc1ccccc1    178
CCC1=CC=C(c2ccccc2)[N]1         CCc1ccc(-c2ccccc2)[n-]1          214
Cc1nsc(C=Cc2cc([NH])ccn2)n1     Cc1nsc(C=Cc2cc([NH-])ccn2)n1     258
[O]C(C(=O)OC[N+](=O)[O-])C1CC1  O=C(OC[N+](=O)[O-])C([O-])C1CC1  275
CN(C)C[N]C(=O)C(N)Cc1ccccc1     CN(C)C[N-]C(=O)C(N)Cc1ccccc1     291